Calculated positions (Å) and forces (eV/Å, ±0.009), distorted molecules. Atoms in the order of the SMILES, hydrogens last

# C=CO[C@@H](/C=C/c1ccc(Cl)cc1)C(=C)C

Energy above the relaxed shape: 0.98 eV

atom x y z Fx Fy Fz
C1 -0.39 2.50 3.58 0.03 -0.03 0.01
C2 0.04 1.26 3.33 0.00 0.00 0.02
O3 0.12 0.62 2.15 0.03 0.03 -0.05
C4 -0.27 1.34 0.99 0.02 -0.04 0.06
C5 0.19 0.57 -0.22 0.00 -0.01 0.00
C6 0.78 -0.63 -0.18 -0.01 0.02 0.00
C7 1.21 -1.40 -1.35 0.01 -0.02 -0.02
C8 2.04 -2.51 -1.15 -0.02 0.01 0.00
C9 2.49 -3.27 -2.22 0.01 0.00 0.01
C10 2.10 -2.94 -3.50 -0.01 -0.01 -0.01
Cl11 2.64 -3.89 -4.85 0.00 0.01 0.01
C12 1.26 -1.85 -3.73 -0.01 0.02 0.02
C13 0.82 -1.10 -2.66 0.03 -0.03 0.02
C14 -1.77 1.54 0.91 0.01 -0.18 0.35
C15 -2.27 2.68 0.44 -0.09 -0.02 0.01
C16 -2.61 0.37 1.32 0.41 -0.48 3.41
H17 -0.76 3.16 2.82 -0.02 0.02 -0.03
H18 -0.36 2.85 4.60 0.00 0.00 0.00
H19 0.39 0.61 4.13 0.00 0.00 -0.01
H20 0.22 2.32 1.00 -0.01 0.01 -0.01
H21 0.00 1.07 -1.16 0.00 0.00 0.00
H22 0.97 -1.07 0.79 0.00 0.00 0.01
H23 2.35 -2.77 -0.15 0.00 0.00 0.00
H24 3.14 -4.12 -2.06 0.00 -0.01 0.00
H25 0.95 -1.61 -4.74 0.00 0.00 -0.01
H26 0.15 -0.27 -2.84 -0.01 0.01 -0.01
H27 -1.62 3.51 0.17 0.02 0.00 -0.03
H28 -3.33 2.82 0.30 0.00 0.01 0.02
H29 -3.66 0.56 1.11 0.02 -0.03 0.29
H30 -2.47 0.13 2.71 -0.48 0.77 -4.35
H31 -2.30 -0.53 0.80 0.06 -0.06 0.32

Bond to hydrogen, length, relaxed length, force on H away from its neighbour:
C1–H17 1.07 1.07 0.04
C1–H18 1.08 1.08 0.00
C2–H19 1.09 1.09 -0.01
C4–H20 1.10 1.10 0.00
C5–H21 1.08 1.08 0.00
C6–H22 1.08 1.08 0.01
C8–H23 1.08 1.08 0.00
C9–H24 1.08 1.08 0.01
C12–H25 1.08 1.08 0.01
C13–H26 1.08 1.08 0.02
C15–H27 1.09 1.09 0.02
C15–H28 1.08 1.08 0.00
C16–H29 1.09 1.09 -0.08
C16–H30 1.42 1.09 -4.44
C16–H31 1.08 1.08 -0.09

# CC(=O)/C=C\C=C/c1ccc(N)cc1

Energy above the relaxed shape: 1.84 eV

atom x y z Fx Fy Fz
C1 -3.06 3.01 3.06 -1.22 0.51 4.01
C2 -2.24 2.74 1.97 1.86 -0.55 -4.00
O3 -1.95 3.66 1.18 0.12 -1.81 0.80
C4 -1.86 1.24 1.80 -0.29 3.16 -0.03
C5 -1.21 0.78 0.74 1.28 -1.12 -1.41
C6 -0.81 1.51 -0.51 0.29 -2.76 2.13
C7 0.01 0.95 -1.40 1.23 -1.20 -2.52
C8 0.80 -0.34 -1.42 -1.54 1.74 5.15
C9 0.92 -1.13 -2.47 1.58 -2.37 -3.20
C10 1.71 -2.38 -2.42 -3.00 3.02 -3.68
C11 2.24 -2.78 -1.24 -0.42 0.66 -2.50
N12 2.90 -3.92 -1.20 2.14 -4.64 -3.71
C13 2.12 -1.98 -0.18 -0.38 1.04 4.11
C14 1.32 -0.84 -0.17 1.33 0.49 -0.53
H15 -2.52 2.70 4.00 -0.62 0.15 -0.59
H16 -3.99 2.47 3.02 -0.28 -0.45 0.04
H17 -3.31 4.06 3.15 0.05 0.36 -0.05
H18 -2.09 0.60 2.60 -0.31 -0.48 0.72
H19 -0.93 -0.32 0.84 -0.33 1.41 -0.61
H20 -1.17 2.46 -0.72 -0.95 1.61 -0.10
H21 0.09 1.44 -2.38 0.02 0.21 0.56
H22 0.54 -0.73 -3.44 0.34 -0.78 0.66
H23 1.77 -2.84 -3.45 0.29 -0.07 1.76
H24 3.62 -4.02 -0.56 1.19 -0.06 1.46
H25 3.27 -4.30 -2.17 -1.32 1.23 2.84
H26 2.62 -2.37 0.76 -0.75 0.89 -0.90
H27 1.35 -0.22 0.73 -0.32 -0.19 -0.42

Bond to hydrogen, length, relaxed length, force on H away from its neighbour:
C1–H15 1.13 1.09 -0.83
C1–H16 1.08 1.09 0.47
C1–H17 1.08 1.09 0.33
C4–H18 1.05 1.09 0.91
C5–H19 1.14 1.08 -1.50
C6–H20 1.04 1.08 1.82
C7–H21 1.10 1.08 -0.40
C9–H22 1.12 1.08 -0.97
C10–H23 1.13 1.08 -1.56
N12–H24 0.97 1.01 1.86
N12–H25 1.11 1.01 -3.36
C13–H26 1.13 1.08 -1.38
C14–H27 1.09 1.08 -0.46

# N#CC/C=C\[C@@H](C#N)C=O

Energy above the relaxed shape: 3.27 eV

atom x y z Fx Fy Fz
N1 1.91 -3.71 0.57 -6.92 9.56 -4.22
C2 1.14 -2.65 0.11 8.65 -12.44 6.09
C3 0.29 -1.66 -0.37 -0.82 -0.84 -0.16
C4 1.10 -0.48 -0.43 3.08 4.63 -1.86
C5 0.75 0.78 -0.09 2.78 0.81 -0.72
C6 -0.47 1.05 0.62 -4.00 0.04 -0.20
C7 -0.59 2.36 1.32 0.63 -1.25 -0.72
N8 -0.58 3.41 1.80 -0.20 0.26 0.13
C9 -1.61 1.02 -0.60 0.01 2.52 1.11
O10 -2.24 0.05 -0.90 0.46 0.06 0.01
H11 0.03 -2.13 -1.30 -0.55 0.61 -1.36
H12 -0.61 -1.63 0.19 -0.56 0.38 0.46
H13 2.18 -0.44 -0.89 -2.19 -1.00 0.58
H14 1.40 1.71 -0.37 -0.97 -2.13 0.67
H15 -0.78 0.21 1.27 0.27 0.71 -0.18
H16 -1.78 2.11 -1.04 0.34 -1.94 0.37

Bond to hydrogen, length, relaxed length, force on H away from its neighbour:
C3–H11 1.07 1.09 1.04
C3–H12 1.06 1.09 0.73
C4–H13 1.17 1.09 -2.27
C5–H14 1.17 1.08 -2.40
C6–H15 1.11 1.09 -0.72
C9–H16 1.19 1.10 -1.97